A distorted molecule, calculated positions (Å) and forces (eV/Å, ±0.009). Atoms in the order of the SMILES, hydrogens last

CS(=O)(=O)/C=C/C(=O)OCS

Energy above the relaxed shape: 0.286 eV

19
positions, forces
C -0.594 -3.564 -0.191 -0.466 -0.669 -1.737
S -0.758 -2.373 1.059 -2.588 0.532 0.117
O -2.103 -2.480 1.614 1.492 0.127 -0.664
O 0.372 -2.430 1.906 1.006 -0.087 0.710
C -0.689 -0.856 0.142 0.409 -0.242 0.584
C 0.293 0.000 0.402 -1.257 0.949 -1.586
C 0.329 1.321 -0.299 -2.600 -0.083 -1.476
O -0.525 1.665 -1.126 1.395 -0.566 1.158
O 1.316 2.089 0.084 0.953 -0.025 0.340
C 1.402 3.363 -0.557 0.101 0.241 0.394
S 0.306 4.570 0.152 -0.934 -0.172 -0.471
H -0.679 -4.553 0.253 -0.092 0.056 0.272
H 0.407 -3.500 -0.655 -0.597 0.197 0.127
H -1.441 -3.459 -0.947 1.225 0.034 0.958
H -1.479 -0.633 -0.540 -0.407 0.024 -0.339
H 1.037 -0.199 1.081 1.587 -0.545 1.498
H 1.265 3.260 -1.623 -0.037 -0.042 -0.110
H 2.373 3.737 -0.299 0.599 -0.107 -0.159
H -0.763 4.071 -0.522 0.213 0.380 0.386